Calculated tautomeric equilibria (gas phase, 298.15 K, ±0.5 kcal/mol)

| tautomer A | tautomer B | ΔH (A to B) (kcal/mol) | ΔG (A to B) (kcal/mol) | B at equilibrium (%) |
| --- | --- | --- | --- | --- |
| CS(=O)(=O)COC(=O)NCCl | CS(=O)(=O)COC(O)=NCCl | 19.4 | 19.4 | <1 |
| C#CCOC(=O)NCNC(C)=O | C#CCOC(=O)NCN=C(C)O | 12.2 | 13.5 | <1 |
| C#CCOC(=O)NCNC(C)=O | C#CCOC(O)=NCNC(=C)O | 44.4 | 46.0 | <1 |
| C#CCOC(=O)NCNC(C)=O | C#CCOC(=O)NCNC(=C)O | 27.2 | 27.8 | <1 |
| C#CCOC(=O)NCNC(C)=O | C#CCOC(O)=NCNC(C)=O | 16.2 | 17.2 | <1 |